Enthalpies of homolysis of N#CCC1CCOC1=O (calculated, isolated molecules, 298.15 K, ±2 kJ/mol)

bond: radicals formed, enthalpy of homolysis (kJ/mol)
C-C: [C]#N + [CH2]C1CCOC1=O, 505.5
C-H: N#CCC1[CH]COC1=O + [H], 417.6
C-H: N#CCC1C[CH]OC1=O + [H], 409.3
C-H: N#C[CH]C1CCOC1=O + [H], 392.4
C-H: N#CC[C]1CCOC1=O + [H], 390.8
C-C: [CH2]C#N + O=C1[CH]CCO1, 326.7